Calculated vibrations (gas phase, harmonic)

CO[C@H]1C[C@@H](C(C)C)CC[C@@]1(Cl)B(O)OCO, C11H22BClO4

Harmonic vibrations (cm^-1): 36, 41, 46, 67, 74, 111, 128, 144, 150, 154, 175, 192, 206, 229, 232, 263, 280, 289, 315, 328, 366, 390, 410, 433, 468, 475, 518, 524, 534, 568, 617, 645, 719, 790, 798, 822, 856, 884, 929, 943, 957, 973, 983, 1001, 1012, 1036, 1074, 1080, 1105, 1120, 1124, 1137, 1144, 1163, 1175, 1184, 1194, 1199, 1208, 1232, 1261, 1285, 1295, 1297, 1316, 1343, 1357, 1362, 1367, 1376, 1383, 1394, 1403, 1406, 1417, 1423, 1447, 1482, 1487, 1490, 1495, 1499, 1502, 1504, 1506, 1512, 1518, 1526, 1538, 2975, 3004, 3011, 3018, 3023, 3024, 3028, 3031, 3033, 3045, 3093, 3094, 3098, 3099, 3105, 3109, 3124, 3127, 3144, 3153, 3652, 3804
Zero-point energy: 211.9 kcal/mol
Entropy at 298.15 K (vibrations below 60 cm^-1 counted as 60): 591.7 J/(mol K)
Rotational constants (GHz): 0.522, 0.286, 0.235

O=S(=O)(CO)c1cccc(/C=N/O)c1, C8H9NO4S

Harmonic vibrations (cm^-1): 26, 58, 79, 104, 132, 153, 191, 209, 258, 282, 313, 337, 384, 410, 423, 438, 444, 478, 518, 540, 607, 654, 699, 726, 787, 820, 910, 917, 948, 954, 967, 1004, 1012, 1014, 1103, 1109, 1125, 1178, 1186, 1190, 1244, 1293, 1319, 1330, 1343, 1370, 1421, 1430, 1468, 1476, 1519, 1619, 1648, 1680, 3035, 3128, 3142, 3196, 3202, 3210, 3217, 3792, 3838
Zero-point energy: 106.7 kcal/mol
Entropy at 298.15 K (vibrations below 60 cm^-1 counted as 60): 484.4 J/(mol K)
Rotational constants (GHz): 1.192, 0.324, 0.284

C=C(CO/C=C/CF)c1ccncc1, C11H12FNO

Harmonic vibrations (cm^-1): 27, 35, 49, 95, 113, 122, 163, 217, 233, 307, 336, 372, 386, 435, 479, 515, 528, 611, 676, 678, 717, 766, 776, 822, 844, 880, 942, 959, 971, 979, 981, 1003, 1010, 1020, 1024, 1038, 1093, 1116, 1150, 1163, 1241, 1246, 1250, 1265, 1274, 1314, 1344, 1365, 1372, 1407, 1417, 1441, 1462, 1516, 1519, 1534, 1597, 1645, 1689, 1704, 3009, 3060, 3071, 3112, 3156, 3173, 3176, 3194, 3202, 3204, 3207, 3247
Zero-point energy: 131.6 kcal/mol
Entropy at 298.15 K (vibrations below 60 cm^-1 counted as 60): 481.4 J/(mol K)
Rotational constants (GHz): 1.583, 0.273, 0.243